## Bonds broken and formed (calculated, isolated molecules, 298.15 K, bond dissociation enthalpies in kcal/mol, from a machine-learned potential, ±0.5 kcal/mol)

C=CCC(=C)C=C + O (water) -> C=CO (vinyl alcohol) + C=CCC=C; broken C-C in C=CCC(=C)C=C 113.1, O-H in O (water) 118.6; formed C-O in C=CO (vinyl alcohol) 109.7, C-H in C=CCC=C 108.0; ΔH 231.7 - 217.7 = 14.0 kcal/mol